**Effects of one substituent, computed (gas phase, 298.15 K, machine-learned potential, ±0.6 kcal/mol)**

Bond dissociation enthalpy:

| substituent | molecule | product | bond dissociation enthalpy (kcal/mol) |
| --- | --- | --- | --- |
| dimethylamino | CC(=O)Nc1ccc(N(C)C)nc1 | CC(=O)Nc1c[c]c(N(C)C)nc1 + [H] | 111.0 |
| phenyl | CC(=O)Nc1ccc(-c2ccccc2)nc1 | CC(=O)Nc1c[c]c(-c2ccccc2)nc1 + [H] | 111.5 |
| tert-butyl | CC(=O)Nc1ccc(C(C)(C)C)nc1 | CC(=O)Nc1c[c]c(C(C)(C)C)nc1 + [H] | 111.6 |
| ethyl | CCc1ccc(NC(C)=O)cn1 | CCc1[c]cc(NC(C)=O)cn1 + [H] | 112.6 |
| amino | CC(=O)Nc1ccc(N)nc1 | CC(=O)Nc1c[c]c(N)nc1 + [H] | 112.9 |
| hydroxymethyl | CC(=O)Nc1ccc(CO)nc1 | CC(=O)Nc1c[c]c(CO)nc1 + [H] | 113.1 |
| methylthio | CSc1ccc(NC(C)=O)cn1 | CSc1[c]cc(NC(C)=O)cn1 + [H] | 113.4 |
| acetamido | CC(=O)Nc1ccc(NC(C)=O)nc1 | CC(=O)Nc1c[c]c(NC(C)=O)nc1 + [H] | 114.2 |
| trifluoromethyl | CC(=O)Nc1ccc(C(F)(F)F)nc1 | CC(=O)Nc1c[c]c(C(F)(F)F)nc1 + [H] | 114.3 |
| cyano | CC(=O)Nc1ccc(C#N)nc1 | CC(=O)Nc1c[c]c(C#N)nc1 + [H] | 114.4 |
| acetoxy | CC(=O)Nc1ccc(OC(C)=O)nc1 | CC(=O)Nc1c[c]c(OC(C)=O)nc1 + [H] | 114.4 |
| methoxy | COc1ccc(NC(C)=O)cn1 | COc1[c]cc(NC(C)=O)cn1 + [H] | 114.5 |
| methoxycarbonyl | COC(=O)c1ccc(NC(C)=O)cn1 | COC(=O)c1[c]cc(NC(C)=O)cn1 + [H] | 114.5 |
| hydroxy | CC(=O)Nc1ccc(O)nc1 | CC(=O)Nc1c[c]c(O)nc1 + [H] | 114.7 |
| fluoro | CC(=O)Nc1ccc(F)nc1 | CC(=O)Nc1c[c]c(F)nc1 + [H] | 114.9 |
| formyl | CC(=O)Nc1ccc(C=O)nc1 | CC(=O)Nc1c[c]c(C=O)nc1 + [H] | 114.9 |
| nitro | CC(=O)Nc1ccc([N+](=O)[O-])nc1 | CC(=O)Nc1c[c]c([N+](=O)[O-])nc1 + [H] | 115.1 |
| carbamoyl | CC(=O)Nc1ccc(C(N)=O)nc1 | CC(=O)Nc1c[c]c(C(N)=O)nc1 + [H] | 115.4 |
| carboxy | CC(=O)Nc1ccc(C(=O)O)nc1 | CC(=O)Nc1c[c]c(C(=O)O)nc1 + [H] | 115.6 |
| methylsulfonyl | CC(=O)Nc1ccc(S(C)(=O)=O)nc1 | CC(=O)Nc1c[c]c(S(C)(=O)=O)nc1 + [H] | 115.7 |

Hydrolysis of the C(=O)-N bond with O:

| substituent | molecule | product | reaction enthalpy (kcal/mol) |
| --- | --- | --- | --- |
| cyano | N#Cc1cccc(NC(=O)Cc2ccccc2)c1 | N#Cc1cccc(N)c1 + O=C(O)Cc1ccccc1 | 3.8 |
| chloro | O=C(Cc1ccccc1)Nc1cccc(Cl)c1 | Nc1cccc(Cl)c1 + O=C(O)Cc1ccccc1 | 3.9 |
| bromo | O=C(Cc1ccccc1)Nc1cccc(Br)c1 | Nc1cccc(Br)c1 + O=C(O)Cc1ccccc1 | 3.9 |
| fluoro | O=C(Cc1ccccc1)Nc1cccc(F)c1 | Nc1cccc(F)c1 + O=C(O)Cc1ccccc1 | 4.0 |
| ethynyl | C#Cc1cccc(NC(=O)Cc2ccccc2)c1 | C#Cc1cccc(N)c1 + O=C(O)Cc1ccccc1 | 4.1 |
| formyl | O=Cc1cccc(NC(=O)Cc2ccccc2)c1 | Nc1cccc(C=O)c1 + O=C(O)Cc1ccccc1 | 4.1 |
| H | O=C(Cc1ccccc1)Nc1ccccc1 | Nc1ccccc1 + O=C(O)Cc1ccccc1 | 4.2 |
| hydroxymethyl | O=C(Cc1ccccc1)Nc1cccc(CO)c1 | Nc1cccc(CO)c1 + O=C(O)Cc1ccccc1 | 4.3 |
| aminomethyl | NCc1cccc(NC(=O)Cc2ccccc2)c1 | NCc1cccc(N)c1 + O=C(O)Cc1ccccc1 | 4.4 |
| mercapto | O=C(Cc1ccccc1)Nc1cccc(S)c1 | Nc1cccc(S)c1 + O=C(O)Cc1ccccc1 | 4.4 |
| methyl | Cc1cccc(NC(=O)Cc2ccccc2)c1 | Cc1cccc(N)c1 + O=C(O)Cc1ccccc1 | 4.4 |
| ethyl | CCc1cccc(NC(=O)Cc2ccccc2)c1 | CCc1cccc(N)c1 + O=C(O)Cc1ccccc1 | 4.5 |
| vinyl | C=Cc1cccc(NC(=O)Cc2ccccc2)c1 | C=Cc1cccc(N)c1 + O=C(O)Cc1ccccc1 | 4.6 |
| amino | Nc1cccc(NC(=O)Cc2ccccc2)c1 | Nc1cccc(N)c1 + O=C(O)Cc1ccccc1 | 4.8 |
| hydroxy | O=C(Cc1ccccc1)Nc1cccc(O)c1 | Nc1cccc(O)c1 + O=C(O)Cc1ccccc1 | 4.8 |
| methoxy | COc1cccc(NC(=O)Cc2ccccc2)c1 | COc1cccc(N)c1 + O=C(O)Cc1ccccc1 | 4.9 |
| methylthio | CSc1cccc(NC(=O)Cc2ccccc2)c1 | CSc1cccc(N)c1 + O=C(O)Cc1ccccc1 | 5.9 |

Proton affinity:

| substituent | molecule | product | proton affinity (kcal/mol) |
| --- | --- | --- | --- |
| nitro | CC(C)COC(=O)c1cccc([N+](=O)[O-])c1 | CC(C)COC(=[OH+])c1cccc([N+](=O)[O-])c1 | 197.2 |
| trifluoromethyl | CC(C)COC(=O)c1cccc(C(F)(F)F)c1 | CC(C)COC(=[OH+])c1cccc(C(F)(F)F)c1 | 199.9 |
| methylsulfonyl | CC(C)COC(=O)c1cccc(S(C)(=O)=O)c1 | CC(C)COC(=[OH+])c1cccc(S(C)(=O)=O)c1 | 200.7 |
| formyl | CC(C)COC(=O)c1cccc(C=O)c1 | CC(C)COC(=[OH+])c1cccc(C=O)c1 | 202.2 |
| chloro | CC(C)COC(=O)c1cccc(Cl)c1 | CC(C)COC(=[OH+])c1cccc(Cl)c1 | 202.5 |
| bromo | CC(C)COC(=O)c1cccc(Br)c1 | CC(C)COC(=[OH+])c1cccc(Br)c1 | 202.6 |
| carboxy | CC(C)COC(=O)c1cccc(C(=O)O)c1 | CC(C)COC(=[OH+])c1cccc(C(=O)O)c1 | 203.9 |
| ethynyl | C#Cc1cccc(C(=O)OCC(C)C)c1 | C#Cc1cccc(C(=[OH+])OCC(C)C)c1 | 204.6 |
| acetyl | CC(=O)c1cccc(C(=O)OCC(C)C)c1 | CC(=O)c1cccc(C(=[OH+])OCC(C)C)c1 | 204.9 |
| carbamoyl | CC(C)COC(=O)c1cccc(C(N)=O)c1 | CC(C)COC(=[OH+])c1cccc(C(N)=O)c1 | 205.4 |
| hydroxy | CC(C)COC(=O)c1cccc(O)c1 | CC(C)COC(=[OH+])c1cccc(O)c1 | 206.2 |
| methylthio | CSc1cccc(C(=O)OCC(C)C)c1 | CSc1cccc(C(=[OH+])OCC(C)C)c1 | 206.5 |
| vinyl | C=Cc1cccc(C(=O)OCC(C)C)c1 | C=Cc1cccc(C(=[OH+])OCC(C)C)c1 | 206.6 |
| acetoxy | CC(=O)Oc1cccc(C(=O)OCC(C)C)c1 | CC(=O)Oc1cccc(C(=[OH+])OCC(C)C)c1 | 207.5 |
| methoxy | COc1cccc(C(=O)OCC(C)C)c1 | COc1cccc(C(=[OH+])OCC(C)C)c1 | 207.7 |
| ethyl | CCc1cccc(C(=O)OCC(C)C)c1 | CCc1cccc(C(=[OH+])OCC(C)C)c1 | 208.1 |
| isopropyl | CC(C)COC(=O)c1cccc(C(C)C)c1 | CC(C)COC(=[OH+])c1cccc(C(C)C)c1 | 208.4 |
| tert-butyl | CC(C)COC(=O)c1cccc(C(C)(C)C)c1 | CC(C)COC(=[OH+])c1cccc(C(C)(C)C)c1 | 209.1 |
| aminomethyl | CC(C)COC(=O)c1cccc(CN)c1 | CC(C)COC(=[OH+])c1cccc(CN)c1 | 210.4 |
| dimethylamino | CC(C)COC(=O)c1cccc(N(C)C)c1 | CC(C)COC(=[OH+])c1cccc(N(C)C)c1 | 211.9 |